Computed positions (Å), relaxed molecules. Atoms in the order of the SMILES, hydrogens last

N[C@@H]1CC[C@H](CCO)C1

{"atoms": ["N", "C", "C", "C", "C", "C", "C", "O", "C", "H", "H", "H", "H", "H", "H", "H", "H", "H", "H", "H", "H", "H", "H", "H"],
 "positions": [[-1.997, -0.2, -0.552], [-1.048, -1.324, -0.508], [-0.715, -1.642, 0.946], [0.229, -0.51, 1.348], [1.122, -0.309, 0.11], [1.672, 1.108, -0.079], [0.679, 2.254, 0.06], [-0.41, 2.193, -0.838], [0.294, -0.863, -1.086], [-2.308, -0.051, -1.505], [-2.824, -0.419, -0.01], [-1.435, -2.201, -1.033], [-1.604, -1.718, 1.575], [-0.193, -2.601, 0.985], [-0.356, 0.385, 1.556], [0.808, -0.738, 2.242], [1.99, -0.964, 0.226], [2.463, 1.282, 0.658], [2.143, 1.168, -1.063], [1.199, 3.189, -0.152], [0.321, 2.32, 1.092], [-0.993, 1.464, -0.569], [0.811, -1.71, -1.537], [0.152, -0.113, -1.864]]}

COS(=O)(=O)OCc1ccc([N+](=O)[O-])cc1

{"atoms": ["C", "O", "S", "O", "O", "O", "C", "C", "C", "C", "C", "N", "O", "O", "C", "C", "H", "H", "H", "H", "H", "H", "H", "H", "H"],
 "positions": [[-0.164, 1.205, 2.451], [-0.884, 1.592, 1.262], [-0.359, 2.861, 0.511], [-1.277, 3.072, -0.544], [-0.018, 3.863, 1.445], [1.018, 2.372, -0.081], [0.986, 1.582, -1.303], [0.53, 0.177, -1.051], [1.38, -0.723, -0.407], [0.96, -2.016, -0.13], [-0.318, -2.387, -0.518], [-0.772, -3.756, -0.229], [-1.885, -4.076, -0.616], [-0.006, -4.486, 0.382], [-1.183, -1.522, -1.167], [-0.749, -0.228, -1.428], [0.87, 0.981, 2.199], [-0.668, 0.313, 2.804], [-0.216, 2.001, 3.186], [2.017, 1.609, -1.64], [0.347, 2.088, -2.022], [2.375, -0.409, -0.119], [1.597, -2.73, 0.366], [-2.168, -1.858, -1.445], [-1.412, 0.478, -1.907]]}

Double bonds: S3=O4, S3=O5, N12=O13
Aromatic bonds: C8:C9, C8:C16, C9:C10, C10:C11, C11:C15, C15:C16